A distorted molecule: calculated positions (Å) and forces (eV/Å, ±0.009); atoms in the order of the SMILES, hydrogens last

C=C(/C=C\c1ccc(Cl)cc1)CCl:

Energy above the relaxed shape: 0.600 eV

atom x y z Fx Fy Fz
C1 2.001 0.144 -0.997 -1.574 3.911 1.189
C2 1.493 1.464 -0.594 2.630 -7.452 -2.553
C3 1.015 1.630 0.717 -0.622 1.354 1.544
C4 0.133 0.905 1.418 -0.060 -0.192 0.044
C5 -0.604 -0.289 0.966 -0.025 0.040 -0.025
C6 -0.758 -1.374 1.830 0.012 0.027 0.017
C7 -1.453 -2.512 1.440 -0.007 -0.002 -0.018
C8 -2.017 -2.554 0.174 0.005 -0.009 0.015
Cl9 -2.893 -3.962 -0.322 -0.002 -0.005 -0.006
C10 -1.903 -1.478 -0.698 0.024 0.037 0.023
C11 -1.197 -0.351 -0.298 -0.044 -0.023 -0.048
C12 1.611 2.501 -1.574 -0.052 1.823 -0.361
Cl13 -0.037 3.089 -1.990 -0.210 0.224 -0.210
H14 2.391 -0.021 -1.992 -0.036 0.136 -0.011
H15 1.995 -0.690 -0.311 -0.023 0.088 0.101
H16 1.404 2.530 1.182 -0.125 0.069 0.317
H17 -0.078 1.225 2.432 0.101 -0.052 0.016
H18 -0.322 -1.332 2.820 0.004 -0.002 -0.001
H19 -1.560 -3.354 2.108 -0.007 -0.006 0.004
H20 -2.367 -1.522 -1.671 -0.005 -0.001 -0.010
H21 -1.114 0.492 -0.969 0.002 -0.013 0.010
H22 2.122 3.352 -1.129 0.023 0.260 -0.219
H23 2.093 2.227 -2.506 -0.009 -0.210 0.181